# Geometry and vibrations (calculated, gas phase, Å, at the energy minimum)

## CS[C@H]1C[C@H]1c1ccc(F)cc1, C10H11FS

Vibrational wavenumbers, cm⁻¹: 45, 60, 102, 131, 168, 195, 208, 312, 320, 390, 414, 424, 460, 521, 580, 644, 673, 700, 738, 744, 824, 832, 844, 848, 918, 946, 956, 970, 977, 990, 1034, 1048, 1073, 1114, 1123, 1131, 1180, 1188, 1246, 1267, 1319, 1322, 1333, 1356, 1408, 1453, 1474, 1490, 1495, 1557, 1641, 1660, 3042, 3132, 3145, 3146, 3148, 3158, 3178, 3206, 3215, 3220, 3238
Zero-point energy: 483 kJ/mol
Entropy at 298.15 K (vibrations below 60 cm^-1 counted as 60): 442.2 J/(mol K)
Rotational constants (GHz): 1.558, 0.483, 0.445

23
CS[C@H]1C[C@H]1c1ccc(F)cc1
C 0.4175 -0.6745 0.0824
C -0.9301 -1.3165 -2.0883
C 2.4095 0.7081 0.1443
H 3.1255 1.3550 -0.3406
H -0.1726 -0.8376 -2.6914
C 1.6650 -0.4110 2.1541
H -1.8761 2.9535 0.1984
H -1.3578 -2.2094 -2.5180
H -2.9238 1.5629 0.5245
C -1.9338 1.8675 0.1923
C 2.5488 0.4170 1.4878
H -1.1871 -2.1003 -0.0619
H -0.1002 -1.5975 1.9481
C 0.6021 -0.9495 1.4400
C -1.8283 -0.4155 -1.2925
C 1.3422 0.1546 -0.5549
C -0.7643 -1.2602 -0.5976
H -2.8477 -0.7478 -1.1460
H 1.8111 -0.6232 3.2026
H -1.1734 1.4603 0.8555
S -1.6403 1.3299 -1.5023
F 3.5799 0.9494 2.1671
H 1.2338 0.3848 -1.6036

## CS[C@H]1C[C@@H]1c1ccc(F)cc1, C10H11FS

Vibrational wavenumbers, cm⁻¹: 19, 66, 74, 93, 159, 180, 227, 280, 339, 376, 392, 423, 452, 496, 549, 642, 703, 717, 742, 752, 832, 838, 852, 910, 927, 943, 960, 976, 980, 1001, 1034, 1041, 1076, 1109, 1111, 1132, 1174, 1210, 1245, 1264, 1281, 1309, 1320, 1354, 1409, 1436, 1474, 1488, 1491, 1555, 1639, 1659, 3039, 3125, 3143, 3144, 3146, 3151, 3179, 3187, 3215, 3216, 3240
Zero-point energy: 481 kJ/mol
Entropy at 298.15 K (vibrations below 60 cm^-1 counted as 60): 449.5 J/(mol K)
Rotational constants (GHz): 2.202, 0.363, 0.320

23
CS[C@H]1C[C@@H]1c1ccc(F)cc1
H 0.7011 1.5096 -2.2348
H 2.4281 1.1695 -0.3233
H 3.1562 -0.4641 -0.6987
H 0.9045 -1.4582 -0.8941
C 0.7298 -2.7588 2.0939
C -1.3865 0.2477 0.1037
H -3.4070 0.9367 0.4550
C 2.3305 0.0946 -0.2852
C -0.1960 1.3791 -1.6448
C -2.4354 1.9994 -1.1225
F -3.5078 2.7773 -1.3480
C 0.9521 -0.4858 -0.4188
H -1.4173 -0.5022 0.8835
C -1.3020 2.1857 -1.8909
H 0.0703 -2.8815 1.2368
C -2.5024 1.0437 -0.1248
C 1.6406 -0.4795 0.9223
S 2.2784 -1.9893 1.5889
H 0.9729 -3.7374 2.5008
C -0.2225 0.4022 -0.6507
H 0.2354 -2.1684 2.8625
H 1.2698 0.2342 1.6473
H -1.2929 2.9456 -2.6579

## C[Si](C)(C)[C@H]1C[C@H]1C=O, C7H14OSi

Vibrational wavenumbers, cm⁻¹: 69, 79, 115, 144, 146, 163, 167, 179, 206, 218, 218, 268, 331, 376, 565, 656, 682, 697, 703, 716, 771, 776, 792, 855, 863, 865, 879, 884, 982, 1002, 1046, 1091, 1126, 1142, 1216, 1283, 1285, 1292, 1324, 1405, 1430, 1456, 1463, 1466, 1468, 1476, 1483, 1490, 1760, 2944, 3024, 3028, 3029, 3103, 3104, 3106, 3109, 3124, 3131, 3138, 3140, 3181, 3235
Zero-point energy: 505 kJ/mol
Entropy at 298.15 K (vibrations below 60 cm^-1 counted as 60): 454.4 J/(mol K)
Rotational constants (GHz): 1.925, 1.065, 0.943

23
C[Si](C)(C)[C@H]1C[C@H]1C=O
C 0.4924 -1.5778 -1.4826
H 2.0865 2.0785 0.7567
H -0.7792 -0.5692 2.4211
H 1.2172 -1.8458 -2.2379
H -0.1743 -2.3661 0.4612
O -1.8351 -1.1648 -1.2573
Si 0.0210 0.7245 0.4727
H -1.1269 2.7713 -0.2871
C -1.2453 0.0804 1.6784
H -1.7070 0.9126 2.2135
H 0.8858 2.5000 1.9748
H 0.0025 2.2016 -1.5128
C 0.9794 -0.6665 -0.3549
H 1.5599 -2.7840 0.0425
C 1.3287 1.6674 1.4261
H 1.8348 1.0247 2.1482
H -2.0279 -0.4781 1.1689
H 2.0315 -0.4309 -0.4795
H -1.5629 1.4036 -1.3134
C -0.8991 -1.4899 -1.9556
C 0.7225 -2.1154 -0.0878
H -1.0641 -1.7546 -3.0139
C -0.7403 1.8783 -0.7812

## C[Si](C)(C)[C@H]1C[C@@H]1C=O, C7H14OSi

Vibrational wavenumbers, cm⁻¹: 29, 66, 116, 140, 150, 165, 170, 188, 197, 211, 269, 278, 324, 376, 509, 600, 672, 677, 704, 704, 764, 769, 855, 862, 864, 871, 882, 911, 963, 1031, 1072, 1078, 1125, 1194, 1221, 1266, 1290, 1291, 1298, 1368, 1432, 1458, 1460, 1460, 1470, 1472, 1478, 1496, 1774, 2884, 3027, 3028, 3029, 3109, 3110, 3111, 3112, 3113, 3114, 3114, 3138, 3186, 3228
Zero-point energy: 504 kJ/mol
Entropy at 298.15 K (vibrations below 60 cm^-1 counted as 60): 458.2 J/(mol K)
Rotational constants (GHz): 2.254, 0.744, 0.695

23
C[Si](C)(C)[C@H]1C[C@@H]1C=O
H 1.5315 0.3014 2.3561
H -0.0322 1.2421 -2.7634
H 0.5244 -1.0134 2.9579
H -0.2075 0.5321 2.5230
C 0.3637 0.6698 -0.6537
H -1.7359 1.3462 -0.1728
C 1.6829 -1.9755 0.0293
H -1.4958 -2.0336 -0.6703
C -0.8457 1.5990 -0.7310
C -1.3412 -1.6418 0.3358
H 1.6964 -2.8414 0.6929
Si 0.3156 -0.7949 0.4988
H -2.1700 -0.9722 0.5692
H 2.6582 -1.4915 0.0960
H -1.3980 -2.4842 1.0271
H 1.3117 1.1974 -0.7149
O -1.1973 3.9157 -0.3133
H 0.3448 3.2750 -1.4412
C -0.4553 0.7389 -1.9053
C -0.5526 3.0370 -0.8337
C 0.5630 -0.1883 2.2451
H 1.5586 -2.3379 -0.9919
H -1.1194 -0.0798 -2.1397

## C[Si](C)(C)[C@H]1C[C@@H]1CCl, C7H15ClSi

Vibrational wavenumbers, cm⁻¹: 20, 55, 94, 127, 146, 161, 166, 170, 190, 206, 220, 298, 327, 365, 392, 601, 673, 676, 701, 703, 742, 762, 768, 811, 860, 862, 872, 888, 901, 965, 993, 1065, 1083, 1120, 1136, 1225, 1243, 1287, 1289, 1292, 1295, 1299, 1428, 1458, 1460, 1461, 1470, 1472, 1477, 1490, 1503, 3026, 3027, 3028, 3082, 3108, 3109, 3110, 3111, 3112, 3112, 3115, 3133, 3141, 3162, 3220
Zero-point energy: 532 kJ/mol
Entropy at 298.15 K (vibrations below 60 cm^-1 counted as 60): 471.9 J/(mol K)
Rotational constants (GHz): 1.765, 0.627, 0.551

24
C[Si](C)(C)[C@H]1C[C@@H]1CCl
H -1.4951 -2.5293 -1.4378
Si -0.3885 -0.3498 -0.9901
C 1.1699 0.2242 2.8634
H -1.7667 1.7270 -0.9886
C 0.9516 1.6458 0.7382
H 2.2347 0.2581 2.6468
H -2.4227 0.5384 0.1408
H 0.2813 2.3752 0.3063
H 0.1350 -2.7608 -0.8053
H -0.7001 0.6795 1.8443
C -1.9528 0.6630 -0.8356
H 1.7699 -0.3442 0.3217
C 0.3568 -0.0960 -2.6840
H -1.1715 -2.3152 0.2860
H 1.9414 2.0194 0.9597
C 0.3677 0.6310 1.6738
H -0.3255 -0.4241 -3.4697
C 0.8293 0.1994 0.3033
H 1.2839 -0.6608 -2.7921
H 0.5864 0.9563 -2.8572
C -0.7683 -2.1556 -0.7151
H -2.6763 0.3463 -1.5888
H 0.9577 0.8382 3.7343
Cl 0.8018 -1.4663 3.3455

## C[Si](C)(C)[C@H]1C[C@H]1O, C6H14OSi

Vibrational wavenumbers, cm⁻¹: 54, 113, 149, 155, 168, 174, 182, 198, 219, 229, 300, 310, 436, 496, 602, 665, 678, 701, 703, 770, 773, 797, 856, 862, 867, 876, 944, 1006, 1031, 1054, 1130, 1178, 1235, 1281, 1284, 1290, 1292, 1324, 1416, 1457, 1462, 1464, 1470, 1472, 1481, 1493, 3025, 3028, 3029, 3106, 3107, 3109, 3110, 3120, 3127, 3130, 3137, 3145, 3230, 3832
Zero-point energy: 492 kJ/mol
Entropy at 298.15 K (vibrations below 60 cm^-1 counted as 60): 434.1 J/(mol K)
Rotational constants (GHz): 2.306, 1.241, 1.130

22
C[Si](C)(C)[C@H]1C[C@H]1O
C -1.9195 -0.3944 1.0036
H -2.7423 1.6068 0.5069
H -2.4251 -0.4227 1.9608
C 0.3445 -0.3650 -1.8732
H 1.8811 -1.0520 1.7688
H -0.6021 1.1796 1.7175
H 2.1341 1.9091 0.8886
H -2.6234 -1.9226 0.0608
Si 0.7584 0.1015 -0.1138
H 2.5464 -1.5845 0.2255
C 1.6241 -1.3127 0.7411
C -2.1087 0.8105 0.1457
H 0.9735 -2.1870 0.7681
C -0.7771 0.5558 0.8475
O -1.7661 -1.6498 0.3943
H -2.1348 0.6444 -0.9219
C 1.8671 1.6083 -0.1256
H 1.3767 2.4555 -0.6071
H 2.7935 1.4070 -0.6660
H 1.2580 -0.6019 -2.4215
H -0.3063 -1.2380 -1.9015
H -0.1520 0.4522 -2.3985